Reaction enthalpies from bond strengths (calculated, isolated molecules, 298.15 K, bond dissociation enthalpies in kcal/mol, ±0.6 kcal/mol):

COCC(CO)C(=O)NCc1ccccc1 + C (methane) → CCOC + O=C(CCO)NCc1ccccc1
Broken: C-C in COCC(CO)C(=O)NCc1ccccc1 82.6, C-H in C (methane) 104.7
Formed: C-C in CCOC 87.2, C-H in O=C(CCO)NCc1ccccc1 96.1
ΔH = 187.3 - 183.3 = 4.0 kcal/mol